Electron affinities of radicals (computed, gas phase, 298.15 K, machine-learned potential, ±0.4 kcal/mol)

| radical | anion | electron affinity (kcal/mol) |
| --- | --- | --- |
| CS(=O)(=O)CC[NH] | CS(=O)(=O)CC[NH-] | 35.3 |
| CS(=O)(=O)[CH]CN | CS(=O)(=O)[CH-]CN | 51.6 |
| [CH2]S(=O)(=O)CCN | [CH2-]S(=O)(=O)CCN | 54.5 |
| CP(C)CC(O)C[O] | CP(C)CC(O)C[O-] | 59.6 |
| CP(C)CC([O])CO | CP(C)CC([O-])CO | 63.9 |